# Enthalpies of isomers of C10H9NO, computed (isolated molecules, 298.15 K, from a machine-learned potential, ±2 kJ/mol)

| isomer | ΔH relative to the lowest isomer listed (kJ/mol) |
| --- | --- |
| C#CCNc1cccc(C=O)c1 | 138 |
| C#CCc1ncccc1C(C)=O | 116 |
| C=Cc1cccc(OCC#N)c1 | 63 |
| C=CCOc1cccc(C#N)c1 | 53 |
| c1ccc(Oc2ccc[nH]2)cc1 | 0 |